## Geometry, computed (isolated molecules, Å, at the energy minimum)

36
C13H20O3
C 1.39 1.14 -0.06
H -2.60 2.66 0.33
H -0.47 -3.23 0.61
H 1.59 1.76 0.81
C 1.45 2.01 -1.37
C -2.25 -1.33 0.20
C -0.57 2.18 -0.50
H -1.28 -2.18 -1.51
H 3.24 -1.46 1.28
C 0.04 -2.40 0.11
H -2.64 -2.28 0.57
C -0.12 0.80 -0.09
C -2.01 1.85 -0.08
O 2.68 -0.61 -1.05
C -1.29 0.88 0.95
H 0.51 -1.81 0.90
C -1.97 -0.40 1.38
H -1.17 0.17 -1.87
H 2.04 -0.39 2.07
H -3.02 -0.90 -0.43
C 2.84 -0.45 1.32
H 1.64 -2.32 -1.01
C -0.45 -0.24 -1.18
H 1.82 1.42 -2.21
H -2.90 -0.16 1.90
O 0.11 2.47 -1.70
C -1.00 -1.57 -0.64
H -2.58 1.29 -0.81
H 3.63 0.23 1.63
H -0.22 2.89 0.27
O 1.01 -2.99 -0.73
H 0.44 -0.44 -1.78
H 2.10 2.87 -1.22
C 2.34 -0.03 -0.03
H -0.99 1.47 1.83
H -1.34 -0.91 2.11

Structure: CC(=O)[C@H]1CO[C@H]2C[C@H]3CC[C@H](CO)C[C@]321

36
C13H20O3
C -0.25 -0.41 -2.81
H 0.84 0.86 3.17
C 1.23 -0.88 1.95
O -2.49 0.75 -1.37
C -0.35 2.63 1.45
C 1.30 -1.32 0.50
H 2.11 -1.23 2.49
C 1.06 0.63 2.12
C -0.04 1.16 1.21
H -3.35 -2.04 -0.61
C 0.40 -0.59 -0.55
H 2.91 0.07 -0.17
C 0.38 0.91 -0.24
C 1.47 -0.95 -1.54
C -0.81 -0.95 -1.43
H 3.35 -1.63 -0.49
H 0.37 -1.37 2.41
H -2.33 -1.57 0.74
O -1.59 3.02 0.90
H -0.28 1.42 -0.94
H -0.92 -2.04 -1.47
H 0.47 3.24 1.05
H -1.70 2.63 0.03
H -3.77 -0.59 0.34
H -0.71 0.54 -3.07
C -2.95 -1.18 -0.06
H 1.17 -2.40 0.44
O 1.19 -0.21 -2.70
H 1.37 1.36 -0.38
H 1.37 -2.02 -1.78
C 2.53 -0.92 -0.41
C -2.13 -0.35 -1.01
H 2.00 1.15 1.88
H -0.43 2.82 2.52
H -0.96 0.60 1.43
H -0.45 -1.14 -3.60

Structure: CC(=O)[C@H]1CO[C@H]2C[C@H]3CC[C@@H](CO)C[C@]321

36
C13H20O3
H 0.51 -1.68 1.07
H 1.29 -3.50 -0.21
H -1.35 1.20 3.72
C -1.19 1.50 -0.03
H -0.88 2.19 -2.07
C 0.01 1.85 0.87
C -0.45 2.17 2.28
H -1.54 0.56 -1.96
C -2.03 -1.91 0.94
C 1.01 -0.15 -0.32
H -3.08 -1.92 0.64
H -1.93 2.30 0.06
C 1.13 0.75 0.90
H 2.10 1.25 0.90
O 2.42 -2.01 -1.01
C 0.59 0.72 -1.52
H 0.63 -2.82 -1.71
C 0.33 -1.52 0.01
C -0.83 1.25 -1.51
H 1.25 1.59 -1.41
H 0.45 2.77 0.48
O -1.07 1.00 2.82
C 2.18 -0.65 -1.23
H -1.68 0.61 0.38
H 3.12 -0.10 -1.14
H -1.77 -2.86 1.40
C -1.15 -1.70 -0.26
H -1.15 3.00 2.26
O -1.58 -1.75 -1.39
C 1.14 -2.58 -0.77
C 1.33 -0.23 -2.47
H 0.70 -1.05 -2.81
H 1.86 0.21 -3.31
H 1.06 0.19 1.83
H 0.41 2.45 2.89
H -1.85 -1.13 1.69

Structure: CC(=O)[C@H]1CO[C@H]2C[C@H]3CC[C@@H](CO)C[C@@]321

36
C13H20O3
H -2.61 1.61 -2.89
O -3.37 0.33 -1.44
C -0.86 -2.29 1.90
H -1.07 1.80 0.53
C 2.53 -0.04 -0.13
H -1.24 -2.06 0.91
C 1.19 -0.69 -0.53
H -0.73 -3.36 2.01
H -4.27 0.57 -1.66
H 3.25 0.13 -0.93
C 1.65 0.63 2.56
C 0.85 -0.44 -2.01
C 0.45 -0.09 1.93
C -2.52 1.41 -1.82
H 3.02 -0.56 0.69
C -1.08 1.03 -1.50
C -0.64 -0.22 -2.24
C -0.90 0.85 0.00
H -0.84 -0.11 -3.31
C 1.73 1.19 0.38
C 0.46 -1.59 2.13
H 1.22 -1.28 -2.60
H -1.22 -1.08 -1.89
O 1.47 -2.20 2.41
H -0.48 0.30 2.35
H 1.07 -1.75 -0.30
H -2.79 2.32 -1.28
C 0.46 0.31 0.42
H -1.68 0.17 0.35
H -0.46 1.87 -1.84
H 2.47 -0.07 2.70
H 1.72 2.03 -0.31
H 1.39 0.45 -2.35
H 1.41 1.09 3.52
H -1.60 -1.93 2.62
O 2.01 1.68 1.66

Structure: CC(=O)[C@H]1CO[C@H]2C[C@@H]3CC[C@@H](CO)C[C@@]321

48
C17H25NO4S
H -0.32 -0.49 -3.63
H -1.28 1.67 -1.70
H 1.73 -0.39 -2.76
O 1.58 -2.23 3.37
H 1.81 -3.03 0.33
H -1.88 0.34 -3.68
H -0.90 -1.78 -2.08
C 1.29 -2.46 1.10
C -0.81 0.48 -3.50
H 2.69 0.17 -1.39
H 0.33 -2.91 1.35
H 0.74 1.27 -0.43
C -1.30 0.62 1.34
C 0.52 0.52 -1.20
C 1.09 -1.01 0.66
H -0.47 1.31 1.21
C -1.25 -0.09 2.70
H 0.81 -2.18 -1.91
H 0.29 0.74 4.99
C -0.11 -1.96 -1.36
C 1.92 1.77 -2.69
H 0.31 3.24 -2.86
O 3.33 -2.69 2.17
C 1.82 0.39 -2.01
H -0.83 2.28 -4.78
C -2.32 -1.17 2.63
H 2.55 1.76 -3.58
O 1.71 -0.13 1.20
H -3.31 -0.73 2.75
H -2.17 -1.95 3.38
H -1.96 -0.12 -0.58
S -2.14 -1.91 0.98
H 0.60 1.28 -5.06
C -1.47 0.91 3.81
H -0.39 -2.85 -0.79
C 0.47 2.18 -3.01
H -2.23 1.19 1.30
N 2.14 -2.47 2.31
H 2.35 2.48 -1.98
O -2.59 1.22 4.17
C -0.12 1.60 -4.31
H -0.48 2.35 5.06
C 0.06 -0.75 -0.44
C -0.43 1.20 -2.18
C -0.23 1.51 4.41
H 0.46 1.82 3.63
C -1.32 -0.44 0.23
H -0.27 -0.55 2.84

Structure: CC(=O)[C@H]1CS[C@H]([C@](C)(C(=O)C[N+](=O)[O-])[C@H]2CC[C@H]3CC[C@H]32)C1

48
C17H25NO4S
O 2.55 0.58 0.76
H 1.53 3.66 -1.89
H 0.52 -4.34 -0.44
H 1.43 -0.69 -1.90
C -0.30 -1.01 0.66
N 3.45 -0.28 -1.57
O -1.68 -3.19 2.50
H 0.45 2.25 1.51
H -1.11 3.31 0.46
C -0.88 -3.83 1.85
C -0.63 1.01 -0.83
C 2.02 0.13 -1.50
C 0.74 -3.36 -0.03
H -1.97 -5.65 2.01
O 3.69 -1.43 -1.22
H 0.11 -1.52 2.73
C 0.52 -1.74 1.75
H 0.65 0.77 2.43
H 1.56 -1.41 1.72
H -0.29 -5.86 1.45
H -1.33 -0.91 1.01
C -0.30 2.43 -1.30
C -1.29 3.34 -0.62
H 1.22 3.57 -0.14
H 1.78 -3.11 -0.26
H 1.91 1.03 -2.09
H -0.50 0.31 -1.66
H -3.45 2.94 -0.28
C -0.47 4.53 -1.17
C 0.47 -3.23 1.46
H -0.97 1.30 1.96
H -1.50 -5.21 0.36
H -0.55 2.46 -2.36
C 0.07 1.24 1.64
C -2.61 2.63 -0.90
H -0.73 4.77 -2.20
H -0.42 5.44 -0.58
C 0.76 3.56 -1.12
H -2.74 0.44 -1.16
H -2.41 0.95 0.47
S -0.38 -2.15 -0.78
C 0.19 0.44 0.35
H -2.89 2.73 -1.95
O 4.26 0.54 -1.95
H 1.23 -3.77 2.03
C -1.17 -5.23 1.40
C -2.18 1.16 -0.57
C 1.67 0.41 -0.04

Structure: CC(=O)[C@H]1CS[C@H]([C@@](C)(C(=O)C[N+](=O)[O-])[C@H]2CC[C@@H]3CC[C@H]32)C1